Conformers of CCC(=O)/C=C\Br (calculated, gas phase, atoms numbered as in the SMILES, hydrogens last, ±0.1 kcal/mol):

conformer: shape | energy above the lowest (kcal/mol)
1: C1-C2-C3-O4 -1°; C2-C3-C5-C6 0° | 0.00
2: C1-C2-C3-O4 0°; C2-C3-C5-C6 -178° | 0.57
3: C1-C2-C3-O4 104°; C2-C3-C5-C6 -14° | 1.15